## Heats of reaction, calculated (gas phase, 298.15 K, machine-learned potential, ±0.7 kcal/mol)

reaction	type	heat of reaction (kcal/mol)	Gibbs energy of reaction (kcal/mol)
CC(C)CN(C=O)CCF + O (water) ⇌ CC(C)CNCCF + O=CO (formic acid)	hydrolysis of the C(=O)-N bond	9.2	7.7
COc1c[nH]c(C(F)(F)F)n1 + O[N+](=O)[O-] (nitric acid) ⇌ COc1nc(C(F)(F)F)[nH]c1[N+](=O)[O-] + O (water)	nitration of the aromatic ring with nitric acid	-26.3	-24.6